Bond lengths and angles (computed, gas phase, atoms numbered as in the SMILES, hydrogens last):

NCc1c(C=O)ncnc1[C@H](O)c1ccncn1:

bond: length (Å)
N1-C2: 1.463
C2-C3: 1.506
C3:C4: 1.394
C4-C5: 1.495
C5=O6: 1.208
C4:N7: 1.341
N7:C8: 1.324
C8:N9: 1.333
N9:C10: 1.331
C10-C11: 1.519
C11-O12: 1.403
C11-C13: 1.521
C13:C14: 1.387
C14:C15: 1.387
C15:N16: 1.335
N16:C17: 1.331
C17:N18: 1.332
C10:C3: 1.399
N18:C13: 1.337

angle: value (degrees)
N1-C2-C3: 109.5
C2-C3-C4: 123.4
C2-C3-C10: 122.1
C4-C3-C10: 114.5
C3-C4-C5: 123.9
C3-C4-N7: 123.5
C5-C4-N7: 112.5
C4-C5-O6: 124.2
C4-N7-C8: 116.1
N7-C8-N9: 125.8
C8-N9-C10: 117.3
N9-C10-C11: 113.6
N9-C10-C3: 122.6
C11-C10-C3: 123.8

CC(C)(C)[C@H]1N[C@H]2CCN[C@]21C:

bond: length (Å)
C1-C2: 1.528
C2-C3: 1.530
C2-C4: 1.528
C2-C5: 1.527
C5-N6: 1.496
N6-C7: 1.493
C7-C8: 1.513
C8-C9: 1.534
C9-N10: 1.470
N10-C11: 1.470
C11-C12: 1.511
C11-C5: 1.555
C11-C7: 1.558

angle: value (degrees)
C1-C2-C3: 108.6
C1-C2-C4: 109.0
C1-C2-C5: 114.4
C3-C2-C4: 109.7
C3-C2-C5: 107.5
C4-C2-C5: 107.6
C2-C5-N6: 119.3
C2-C5-C11: 124.9
N6-C5-C11: 91.3
C5-N6-C7: 90.0
N6-C7-C8: 116.2
N6-C7-C11: 91.3
C8-C7-C11: 106.0
C7-C8-C9: 102.8

CC(C)(C)[C@H]1N[C@H]2CCN[C@@]21C:

bond: length (Å)
C1-C2: 1.528
C2-C3: 1.532
C2-C4: 1.527
C2-C5: 1.527
C5-N6: 1.515
N6-C7: 1.489
C7-C8: 1.509
C8-C9: 1.591
C9-N10: 1.518
N10-C11: 1.468
C11-C12: 1.521
C11-C5: 1.566
C11-C7: 1.507

angle: value (degrees)
C1-C2-C3: 107.8
C1-C2-C4: 110.3
C1-C2-C5: 114.8
C3-C2-C4: 109.5
C3-C2-C5: 106.8
C4-C2-C5: 107.6
C2-C5-N6: 118.5
C2-C5-C11: 127.7
N6-C5-C11: 85.6
C5-N6-C7: 85.2
N6-C7-C8: 140.7
N6-C7-C11: 88.7
C8-C7-C11: 103.0
C7-C8-C9: 96.4